Enthalpies of homolysis of O=[N+]([O-])C1(CCO)CS1, calculated (gas phase, 298.15 K, from a machine-learned potential, ±0.02 eV)

bond  radicals formed                                      enthalpy of homolysis (eV)
C-N   O=[N+][O-] + OCC[C]1CS1                              2.571
C-C   [CH2]C1([N+](=O)[O-])CS1 + [CH2]O                    3.693
C-H   O=[N+]([O-])C1(C[CH]O)CS1 + [H] (hydrogen atom)      4.113
C-O   [CH2]CC1([N+](=O)[O-])CS1 + [OH] (hydroxyl radical)  4.132
C-C   O=[N+]([O-])[C]1CS1 + [CH2]CO                        4.142
C-H   O=[N+]([O-])C1([CH]CO)CS1 + [H] (hydrogen atom)      4.255
C-H   O=[N+]([O-])C1(CCO)[CH]S1 + [H] (hydrogen atom)      4.421
O-H   [O]CCC1([N+](=O)[O-])CS1 + [H] (hydrogen atom)       4.588